**Bond strengths (computed, isolated molecules, 298.15 K, some bonds left out, machine-learned potential, ±1.8 kJ/mol)**

CC(=O)C(C)=[N+]=[N-]:

{"bond": "C-H", "radicals_formed": "[CH2]C(=O)C(C)=[N+]=[N-] + [H]", "bond_dissociation_enthalpy_kj_per_mol": 407}
{"bond": "C-C", "radicals_formed": "CC(=O)[C]=[N+]=[N-] + [CH3]", "bond_dissociation_enthalpy_kj_per_mol": 399}
{"bond": "C-H", "radicals_formed": "[CH2]C(=[N+]=[N-])C(C)=O + [H]", "bond_dissociation_enthalpy_kj_per_mol": 373}

CC(=O)OC(C)=[N+]=[N-]:

{"bond": "C-H", "radicals_formed": "[CH2]C(=O)OC(C)=[N+]=[N-] + [H]", "bond_dissociation_enthalpy_kj_per_mol": 412}
{"bond": "C-C", "radicals_formed": "[CH3] + CC(=[N+]=[N-])O[C]=O", "bond_dissociation_enthalpy_kj_per_mol": 401}
{"bond": "C-C", "radicals_formed": "CC(=O)O[C]=[N+]=[N-] + [CH3]", "bond_dissociation_enthalpy_kj_per_mol": 345}
{"bond": "C-H", "radicals_formed": "[CH2]C(=[N+]=[N-])OC(C)=O + [H]", "bond_dissociation_enthalpy_kj_per_mol": 289}
{"bond": "C-O", "radicals_formed": "C[C]=O + CC([O])=[N+]=[N-]", "bond_dissociation_enthalpy_kj_per_mol": 167}

CC(=[N+]=[N-])B(O)O:

{"bond": "B-O", "radicals_formed": "CC([B]O)=[N+]=[N-] + [OH]", "bond_dissociation_enthalpy_kj_per_mol": 601}
{"bond": "O-H", "radicals_formed": "CC(=[N+]=[N-])B([O])O + [H]", "bond_dissociation_enthalpy_kj_per_mol": 461}
{"bond": "C-C", "radicals_formed": "[CH3] + [N-]=[N+]=[C]B(O)O", "bond_dissociation_enthalpy_kj_per_mol": 377}
{"bond": "C-H", "radicals_formed": "[CH2]C(=[N+]=[N-])B(O)O + [H]", "bond_dissociation_enthalpy_kj_per_mol": 367}